**Enthalpies of isomers (computed, gas phase, 298.15 K)**

C14H17F3N2O2 (±4 kJ/mol):

| isomer | ΔH relative to the lowest isomer listed (kJ/mol) |
| --- | --- |
| CC(=O)N[C@@H]1CC[C@@H]2N[C@@]21[C@H](C)c1cocc1C(F)(F)F | 0 |
| FC(F)(F)[C@@H]1CCC[C@H]2CCOC[C@@]21Oc1ccnnc1 | 74 |
| O/N=C/[C@@]1(C(F)(F)F)CNC[C@H]([C@H](O)c2ccccc2)C1 | 81 |
| CO/C(=N/[C@@H]1CC[C@@H]2C[C@@](N)(C(F)(F)F)[C@@H]21)c1ccco1 | 86 |

C12H14NOPS (±3 kJ/mol):

| isomer | ΔH relative to the lowest isomer listed (kJ/mol) |
| --- | --- |
| CP(C)CC(=O)SCc1ccc(C#N)cc1 | 0 |
| C#CC[P@@](C)c1nsc(C(C)=O)c1CC=C | 252 |

C8H14BrNO (±2 kJ/mol):

| isomer | ΔH relative to the lowest isomer listed (kJ/mol) |
| --- | --- |
| CC(C)(C)N1C[C@@H](Br)CC1=O | 0 |
| C=C(C)CC[C@@H](Br)NC(C)=O | 45 |
| NC(=O)[C@@H](Br)CCC1CCC1 | 69 |
| CN(C)[C@@H]1CCC(=O)[C@@H](Br)C1 | 100 |
| CN(CBr)C(=O)CC1CCC1 | 111 |
| C=C[C@@H](OC/C=C/Br)N(C)C | 272 |

C7H16NOPS (±0.9 kJ/mol):

| isomer | ΔH relative to the lowest isomer listed (kJ/mol) |
| --- | --- |
| C[P@@](CO)[C@@]1(C)CCNCS1 | 0 |
| C[P@@](CO)[C@]1(C)CCNCS1 | 14 |

C8H6ClNO3 (±2 kJ/mol):

| isomer | ΔH relative to the lowest isomer listed (kJ/mol) |
| --- | --- |
| O=C1NC(=O)[C@@H](c2ccco2)[C@@H]1Cl | 0 |
| O=C(Cl)Cc1ccc([N+](=O)[O-])cc1 | 248 |
| O=C(CCl)c1cccc([N+](=O)[O-])c1 | 281 |
| O=C(C[N+](=O)[O-])c1cccc(Cl)c1 | 284 |
| O=[N+]([O-])c1ccc([C@@H]2O[C@H]2Cl)cc1 | 376 |
| O=[N+]([O-])[C@@H]1O[C@H]1c1ccc(Cl)cc1 | 382 |

C6H7NS2 (±0.8 kJ/mol):

| isomer | ΔH relative to the lowest isomer listed (kJ/mol) |
| --- | --- |
| S[C@@H]1N[C@H]1c1cccs1 | 0 |
| S[C@@H]1N[C@@H]1c1cccs1 | 5 |

C14H16N4S (±1.2 kJ/mol):

| isomer | ΔH relative to the lowest isomer listed (kJ/mol) |
| --- | --- |
| NN(/C=N/c1cc2ccccc2cn1)[C@@H]1CCCS1 | 0 |
| NN(/C=N\c1cc2ccccc2cn1)[C@@H]1CCCS1 | 29 |

C14H20O3 (±3 kJ/mol):

| isomer | ΔH relative to the lowest isomer listed (kJ/mol) |
| --- | --- |
| COc1cccc([C@@H](C)CC(C)(C)C(=O)O)c1 | 0 |
| CC(=O)[C@@]12C[C@H](C(=O)O)CC[C@@H]1C[C@@H]1CC[C@@H]12 | 28 |
| COCC[C@@H](C)OC(=O)CCc1ccccc1 | 48 |
| COC(CCC(C)=O)(OC)c1ccc(C)cc1 | 95 |